Conformers of CSCSC(=O)n1nnc(C#Cc2nc(S)ns2)c1Br, computed (gas phase, atoms numbered as in the SMILES, hydrogens last, ±0.004 eV)

{"conformer": "1", "shape": "C1-S2-C3-S4 -73°; S2-C3-S4-C5 168°; C3-S4-C5-O6 1°; S4-C5-N7-N8 1°; N14-C15-S16-H26 0°", "delta_e_ev": 0.000}
{"conformer": "2", "shape": "C1-S2-C3-S4 -73°; S2-C3-S4-C5 160°; C3-S4-C5-O6 2°; S4-C5-N7-N8 0°; N14-C15-S16-H26 180°", "delta_e_ev": 0.007}
{"conformer": "3", "shape": "C1-S2-C3-S4 73°; S2-C3-S4-C5 -166°; C3-S4-C5-O6 -1°; S4-C5-N7-N8 -1°; N14-C15-S16-H26 1°", "delta_e_ev": 0.009}
{"conformer": "4", "shape": "C1-S2-C3-S4 178°; S2-C3-S4-C5 179°; C3-S4-C5-O6 0°; S4-C5-N7-N8 2°; N14-C15-S16-H26 180°", "delta_e_ev": 0.104}
{"conformer": "5", "shape": "C1-S2-C3-S4 -169°; S2-C3-S4-C5 -173°; C3-S4-C5-O6 -1°; S4-C5-N7-N8 -1°; N14-C15-S16-H26 1°", "delta_e_ev": 0.115}